Computed enthalpies of isomers (isolated molecules, 298.15 K, ±0.9 kJ/mol):

C8H11NO

isomer: ΔH relative to the lowest isomer listed (kJ/mol)
C#CCN(C)/C=C/C(C)=O: 0
C#CCN(C)/C=C\C(C)=O: 23

C9H8

C#C/C=C\[C@H]1C[C@H]1C#C: 0
C#C/C=C/[C@H]1C[C@@H]1C#C: 6
C#C/C=C\[C@H]1C[C@@H]1C#C: 9
C#C/C=C/[C@H]1C[C@H]1C#C: 9

C7H11NO3

C#C[C@H](O)[C@@H](O)CNC(C)=O: 0
C#C[C@H](O)[C@H](O)CNC(C)=O: 2

C16H25NS2

C#C[C@H]1CCC[C@H]1N(C)[C@]12CCCC[C@H]1SCSC2: 0
C#C[C@H]1CCC[C@H]1N(C)[C@@]12CCCC[C@@H]1SCSC2: 11
C#C[C@H]1CCC[C@H]1N(C)[C@]12CCCC[C@@H]1SCSC2: 15
C#C[C@H]1CCC[C@H]1N(C)[C@@]12CCCC[C@H]1SCSC2: 18